Bonds broken and formed, calculated (gas phase, 298.15 K, bond dissociation enthalpies in kcal/mol, from a machine-learned potential, ±0.5 kcal/mol)

CC(=O)c1nc(Br)cs1 + Br -> Brc1csc(Br)n1 + CC=O; broken C-C in CC(=O)c1nc(Br)cs1 99.2, Br-H in Br 87.2; formed C-Br in Brc1csc(Br)n1 78.7, C-H in CC=O 89.1; ΔH 186.4 - 167.8 = 18.6 kcal/mol

CC(=O)c1nc(C=O)cs1 + [H][H] -> CC=O + O=Cc1cscn1; broken C-C in CC(=O)c1nc(C=O)cs1 98.5, H-H in [H][H] 104.1; formed C-H in CC=O 89.1, C-H in O=Cc1cscn1 112.1; ΔH 202.6 - 201.2 = 1.4 kcal/mol